## Computed bond dissociation enthalpy by substituent (isolated molecules, 298.15 K, machine-learned potential, ±2 kJ/mol)

| substituent | molecule | product | bond dissociation enthalpy (kJ/mol) |
| --- | --- | --- | --- |
| hydroxymethyl | CN(C)c1cncc(CO)c1 | CN(C)c1[c]ncc(CO)c1 + [H] | 436.4 |
| methyl | Cc1cncc(N(C)C)c1 | Cc1cn[c]c(N(C)C)c1 + [H] | 436.5 |
| aminomethyl | CN(C)c1cncc(CN)c1 | CN(C)c1[c]ncc(CN)c1 + [H] | 436.6 |
| ethyl | CCc1cncc(N(C)C)c1 | CCc1cn[c]c(N(C)C)c1 + [H] | 436.7 |
| vinyl | C=Cc1cncc(N(C)C)c1 | C=Cc1cn[c]c(N(C)C)c1 + [H] | 437.0 |
| formyl | CN(C)c1cncc(C=O)c1 | CN(C)c1[c]ncc(C=O)c1 + [H] | 437.3 |
| carboxy | CN(C)c1cncc(C(=O)O)c1 | CN(C)c1[c]ncc(C(=O)O)c1 + [H] | 437.3 |
| acetyl | CC(=O)c1cncc(N(C)C)c1 | CC(=O)c1cn[c]c(N(C)C)c1 + [H] | 437.4 |
| carbamoyl | CN(C)c1cncc(C(N)=O)c1 | CN(C)c1[c]ncc(C(N)=O)c1 + [H] | 438.2 |
| cyano | CN(C)c1cncc(C#N)c1 | CN(C)c1[c]ncc(C#N)c1 + [H] | 438.7 |
| mercapto | CN(C)c1cncc(S)c1 | CN(C)c1[c]ncc(S)c1 + [H] | 439.4 |
| chloro | CN(C)c1cncc(Cl)c1 | CN(C)c1[c]ncc(Cl)c1 + [H] | 439.7 |